# Computed geometry and vibrations of CC(C)(C)C[C@H](O)[C@@H](O)CO, C8H18O3 (isolated molecules, Å, at the energy minimum)

Frequencies (harmonic, cm-1): 32, 66, 110, 116, 166, 230, 237, 262, 269, 290, 302, 307, 320, 352, 378, 389, 412, 438, 470, 540, 601, 678, 762, 796, 850, 869, 934, 946, 953, 959, 966, 982, 1028, 1052, 1074, 1109, 1114, 1136, 1164, 1225, 1232, 1267, 1290, 1296, 1319, 1354, 1383, 1386, 1397, 1401, 1402, 1426, 1429, 1435, 1462, 1479, 1487, 1494, 1498, 1513, 1513, 1517, 1530, 3012, 3021, 3023, 3025, 3028, 3044, 3054, 3073, 3092, 3096, 3100, 3103, 3107, 3108, 3134, 3743, 3762, 3794
Zero-point energy: 686.1 kJ/mol
Entropy at 298.15 K (vibrations below 60 cm^-1 counted as 60): 465.9 J/(mol K)
Rotational constants (GHz): 2.177, 0.547, 0.526

29
C8H18O3
H -1.193 -0.667 -0.767
C -0.713 -0.516 0.202
H 3.047 1.619 -1.759
H -2.992 -0.393 1.633
H -0.084 2.479 -0.012
H 1.196 -1.160 -0.424
O -1.406 0.591 0.789
H 0.806 1.703 -2.860
H 1.232 -0.142 0.999
O -0.438 -1.565 2.357
C 2.681 0.781 -1.163
H -1.208 -1.387 2.909
H 3.254 0.752 -0.235
H 0.529 -0.033 -2.707
H 1.483 2.297 0.790
H -0.640 1.119 -2.043
C -2.416 -2.156 1.124
O -3.132 -1.282 1.982
H 1.383 3.087 -0.782
C 0.422 0.927 -2.197
H -2.849 -2.173 0.120
C 0.972 2.279 -0.175
C 0.771 -0.249 0.012
H -0.926 0.807 1.596
C 1.188 0.937 -0.876
H 2.882 -0.140 -1.713
H -2.512 -3.150 1.557
H -0.390 -2.596 0.596
C -0.945 -1.769 1.047